## Isomers of C10H9NO3 (calculated, isolated molecules, 298.15 K, ±0.2 kcal/mol)

isomer: ΔH relative to the lowest isomer listed (kcal/mol)
O=Cc1cccc(/C=C\C[N+](=O)[O-])c1: 1.3
O=Cc1cccc(/C=C/C[N+](=O)[O-])c1: 0.0